Tautomeric equilibria (computed, gas phase, 298.15 K, from a machine-learned potential, ±0.6 kcal/mol)

tautomer A: tautomer B; ΔH (A to B) (kcal/mol); ΔG (A to B) (kcal/mol)
CC(C)(C)N1CCCCC1=O: CC(C)(C)N1CCCC=C1O; 24.4; 24.4
NC(=O)C1CCN(C(F)(F)F)CC1: N=C(O)C1CCN(C(F)(F)F)CC1; 11.5; 12.3
NC(=O)C1CCN(C(F)(F)F)CC1: NC(O)=C1CCN(C(F)(F)F)CC1; 23.3; 24.0
CCCOC(=O)NCC(C)C: CCCOC(O)=NCC(C)C; 19.4; 19.6
CSc1ccc(C=O)[nH]1: CSC1=NC(C=O)C=C1; 17.1; 16.6
CSc1ccc(C=O)[nH]1: CSC1=NC(=CO)C=C1; 10.0; 10.3
NCC1CC(S)CCC1=O: NCC1CC(S)CC=C1O; 7.6; 7.9
NCC1CC(S)CCC1=O: NCC1=C(O)CCC(S)C1; 5.7; 6.2
NC(=O)CC(=O)c1cccc(Br)c1: N=C(O)C=C(O)c1cccc(Br)c1; 12.7; 13.7
NC(=O)CC(=O)c1cccc(Br)c1: NC(=O)C=C(O)c1cccc(Br)c1; -1.4; -1.2
NC(=O)CC(=O)c1cccc(Br)c1: NC(O)=CC(=O)c1cccc(Br)c1; 2.8; 2.9
NC(=O)CC(=O)c1cccc(Br)c1: N=C(O)CC(=O)c1cccc(Br)c1; 13.4; 13.5
CCOc1cn(CCCl)c(N)c1N(C)C: CCOC1=CN(CCCl)C(=N)C1N(C)C; 5.9; 6.8
C=Cc1cccc(C(N)=O)c1C=C: C=Cc1cccc(C(=N)O)c1C=C; 12.5; 12.4